Calculated interaction energies (gas phase, molecules kept rigid in the shapes that they have in contact, zero with the same shapes far apart, ±0.1 kcal/mol)

**CC(C)[C@@H](C)F and OC=O, C···O**

distance (Å): interaction energy (kcal/mol)
3.00: -0.9
3.20: -2.7
3.40: -3.0
3.60: -2.8
3.80: -2.4
4.10: -1.8
4.40: -1.4
4.90: -0.8
5.40: -0.5
6.40: -0.2
7.40: -0.1
9.40: 0.0

**C#C and c1ccc2[nH]ccc2c1, C···N**

3.01: -1.7
3.21: -3.2
3.41: -3.5
3.61: -3.3
3.81: -2.9
4.11: -2.3
4.41: -1.7
4.91: -1.1
5.41: -0.7
6.41: -0.3
7.41: -0.2
9.41: -0.1

**Cc1ccc[nH]1 and CN(C)C, H···N**

1.55: -3.3
1.75: -7.6
1.95: -8.6
2.15: -8.1
2.35: -7.0
2.65: -5.4
2.95: -4.0
3.45: -2.4
3.95: -1.5
4.95: -0.6
5.95: -0.3
7.95: -0.1

**CS and [H][H], S···H**

2.74: -0.3
2.94: -0.7
3.14: -0.7
3.34: -0.7
3.54: -0.6
3.84: -0.4
4.14: -0.3
4.64: -0.2
5.14: -0.1
6.14: 0.0
7.14: 0.0
9.14: 0.0

**CCO and Clc1ccccc1, H···Cl**

2.15: -2.1
2.35: -4.0
2.55: -4.5
2.75: -4.2
2.95: -3.7
3.25: -2.9
3.55: -2.2
4.05: -1.4
4.55: -0.9
5.55: -0.4
6.55: -0.2
8.55: -0.1

**CC#CCSC and CF, S···C**

3.47: -2.9
3.67: -3.6
3.87: -3.8
4.07: -3.7
4.27: -3.4
4.57: -2.8
4.87: -2.3
5.37: -1.5
5.87: -1.0
6.87: -0.4
7.87: -0.2
9.87: -0.1